Geometry and vibrations, calculated (isolated molecules, Å, at the energy minimum)

CC(C)(C)/C(=C/N)C1CC1, C9H17N:

Harmonic vibrations (cm^-1): 34, 98, 164, 192, 234, 259, 270, 299, 310, 332, 347, 362, 380, 386, 430, 464, 565, 618, 657, 712, 807, 826, 839, 905, 916, 941, 947, 951, 956, 1038, 1046, 1057, 1059, 1091, 1130, 1144, 1152, 1214, 1223, 1241, 1245, 1270, 1315, 1369, 1392, 1395, 1423, 1432, 1470, 1486, 1496, 1499, 1508, 1513, 1515, 1531, 1642, 1711, 3023, 3026, 3031, 3096, 3098, 3103, 3108, 3110, 3119, 3134, 3136, 3154, 3205, 3225, 3250, 3569, 3677
Zero-point energy: 645 kJ/mol
Entropy at 298.15 K (vibrations below 60 cm^-1 counted as 60): 427.0 J/(mol K)
Rotational constants (GHz): 1.667, 1.119, 0.809

27
CC(C)(C)/C(=C/N)C1CC1 C9H17N
H -3.0648 0.2458 -0.4465
H 2.5126 -1.9305 1.9767
H 2.4367 -1.8538 0.3103
C -2.1021 -0.2579 -0.5501
H -1.7768 -0.8536 2.1061
C 0.8408 -1.0285 1.2621
H -1.7745 -0.1446 -1.5834
H -0.9780 0.6550 2.5791
H 1.2517 1.6442 -1.4811
H -2.2468 -1.3203 -0.3491
C 2.2790 -0.2982 -1.4246
H -0.1999 2.3074 0.7550
H -2.6021 0.6923 1.9018
C 1.2678 0.6743 -1.9509
C 0.8093 -0.5098 -1.1372
H 0.3606 -1.2968 -1.7344
H 1.0557 0.6739 -3.0096
C -1.6343 0.1939 1.8397
H -0.7331 2.0401 -0.9103
C 0.2528 -0.3756 0.2432
H 2.8990 0.0533 -0.6127
C -0.9692 1.8478 0.1333
N 1.9149 -1.9127 1.1683
H -1.9210 2.3359 0.3511
H 2.7653 -0.9641 -2.1222
C -1.0816 0.3452 0.4234
H 0.4379 -0.9626 2.2619

CC(C)(C)/C(=C\N)C1CC1, C9H17N:

Harmonic vibrations (cm^-1): 57, 90, 167, 199, 202, 218, 249, 252, 301, 313, 342, 361, 394, 399, 414, 489, 560, 633, 656, 672, 793, 837, 844, 897, 911, 936, 943, 951, 963, 1036, 1048, 1052, 1063, 1080, 1097, 1143, 1185, 1204, 1224, 1236, 1243, 1262, 1304, 1393, 1399, 1405, 1416, 1434, 1468, 1484, 1489, 1495, 1506, 1511, 1512, 1526, 1662, 1715, 3025, 3031, 3036, 3098, 3100, 3106, 3107, 3125, 3134, 3137, 3138, 3151, 3184, 3225, 3240, 3576, 3678
Zero-point energy: 644 kJ/mol
Entropy at 298.15 K (vibrations below 60 cm^-1 counted as 60): 431.9 J/(mol K)
Rotational constants (GHz): 1.629, 1.140, 0.823

27
CC(C)(C)/C(=C\N)C1CC1 C9H17N
H 0.6506 3.6933 0.7691
C 1.7565 0.1990 -0.3974
H -2.3394 -1.4971 1.0224
H 2.3624 1.0945 -0.3703
H 1.2071 2.8582 -0.7465
H -1.4671 -0.3348 2.0181
C 0.2394 -2.1268 0.9203
H 3.1521 -0.6431 -1.5867
H 1.1541 -2.4617 0.4377
C 0.5174 0.2542 0.1204
C -1.6983 -0.6149 0.9903
C 0.0317 1.5669 0.6382
H -0.0320 -1.6134 -1.8581
H -2.2592 0.1974 0.5317
H 1.8638 -1.6374 -1.2928
C 0.5129 2.8747 0.0792
H 0.4990 -1.8426 1.9402
H -0.1914 1.5928 1.6983
H -1.4193 -0.5503 -1.6859
H -1.7083 2.9281 0.2930
N 2.4414 -0.9023 -0.9240
H -1.1029 2.0668 -1.1977
C -0.8712 -1.3634 -1.2093
H -0.4504 -2.9717 0.9674
C -0.4290 -0.9486 0.2007
H -1.5269 -2.2350 -1.1610
C -0.8930 2.4170 -0.1974

COC(=O)[SiH2]OCc1ccc(C(F)(F)F)cc1, C10H11F3O3Si:

Harmonic vibrations (cm^-1): 3, 12, 38, 44, 60, 86, 98, 139, 152, 155, 187, 197, 277, 295, 322, 339, 344, 407, 417, 434, 449, 484, 526, 585, 601, 641, 645, 710, 741, 762, 774, 783, 813, 837, 861, 876, 886, 965, 982, 991, 997, 1008, 1039, 1090, 1125, 1131, 1178, 1179, 1204, 1206, 1207, 1235, 1247, 1273, 1339, 1354, 1359, 1411, 1452, 1469, 1496, 1506, 1518, 1560, 1631, 1670, 1726, 2259, 2303, 3067, 3068, 3120, 3150, 3184, 3186, 3194, 3212, 3213
Zero-point energy: 523 kJ/mol
Entropy at 298.15 K (vibrations below 60 cm^-1 counted as 60): 564.6 J/(mol K)
Rotational constants (GHz): 0.728, 0.200, 0.176

28
COC(=O)[SiH2]OCc1ccc(C(F)(F)F)cc1 C10H11F3O3Si
C -1.4431 -1.4685 1.8412
O -2.5901 -1.1485 2.4657
H 1.4611 2.4136 0.5058
C 1.1056 -0.6727 -0.8636
H 0.9726 1.3273 -3.6058
C 1.0581 1.0382 -2.5688
H -2.8068 -2.7857 -0.1885
O -0.3646 -2.5881 -0.5938
C -2.4542 -0.8091 3.8548
F 0.8883 4.2721 -1.0261
F 2.6127 3.7988 -2.2202
C 1.2239 2.0111 -1.5866
H -3.4569 -0.5859 4.1986
C 0.9809 -2.1195 -0.4760
H 1.3199 -2.2656 0.5483
H 1.5744 -2.7440 -1.1413
C 1.3353 1.6521 -0.2497
C 0.9996 -0.2977 -2.2035
C 1.3385 3.4529 -1.9822
H 0.8645 -1.0584 -2.9610
O -0.3698 -1.4838 2.4036
H -1.9799 -0.5554 -0.6674
H -2.0330 -1.6455 4.4057
C 1.2727 0.3099 0.1089
H 1.3387 0.0210 1.1489
H -1.8058 0.0556 3.9668
F 0.6506 3.7226 -3.0966
Si -1.6932 -1.8468 -0.0172

FC(F)[C@H](CCC1SCCCS1)[C@H]1CCNC1, C12H21F2NS2:

Harmonic vibrations (cm^-1): 10, 30, 47, 53, 72, 73, 111, 138, 144, 170, 182, 207, 236, 280, 288, 304, 321, 341, 368, 396, 439, 484, 517, 562, 582, 617, 658, 683, 705, 721, 781, 790, 809, 839, 877, 888, 897, 931, 947, 957, 996, 1010, 1012, 1024, 1040, 1064, 1072, 1076, 1092, 1120, 1126, 1135, 1145, 1156, 1176, 1183, 1201, 1206, 1221, 1233, 1257, 1272, 1281, 1295, 1300, 1314, 1316, 1328, 1335, 1340, 1352, 1362, 1384, 1386, 1404, 1410, 1424, 1437, 1444, 1461, 1473, 1478, 1490, 1500, 1506, 1513, 1533, 2952, 2967, 3019, 3024, 3027, 3031, 3035, 3037, 3042, 3054, 3067, 3074, 3091, 3093, 3103, 3105, 3107, 3109, 3114, 3120, 3542
Zero-point energy: 856 kJ/mol
Entropy at 298.15 K (vibrations below 60 cm^-1 counted as 60): 576.3 J/(mol K)
Rotational constants (GHz): 0.703, 0.164, 0.139

38
FC(F)[C@H](CCC1SCCCS1)[C@H]1CCNC1 C12H21F2NS2
H -2.0638 0.5075 0.4256
H -1.8130 -1.1374 -2.1201
H 2.5084 0.8000 -0.4886
H 5.7844 0.8386 2.2119
C -2.2580 -0.9536 -1.1412
C -1.9807 -2.1751 -0.2289
H 4.3838 -0.6029 0.7456
H -4.1208 -0.5081 -2.2196
H -3.8267 -2.7794 0.7302
H 4.2451 -1.0522 2.4422
H -1.7121 -1.8586 0.7798
C 0.5506 1.3982 0.1981
H 4.8776 1.8135 0.1097
H 0.0738 1.6068 1.1599
C -2.0531 1.5609 -1.3876
H -1.1580 -2.7749 -0.6121
C -3.2980 -2.9670 -0.2134
S 2.8085 2.6980 0.9243
H -3.1495 -4.0404 -0.3107
F -3.3970 1.7791 -1.3429
H -1.5724 2.4766 -1.0473
H 0.2602 0.1214 -1.5115
C 2.0349 1.1388 0.4370
C 4.5182 2.1371 1.0892
C -3.7775 -0.9987 -1.3124
H 4.3431 1.3645 3.0883
N -4.0239 -2.4352 -1.3645
H -5.0102 -2.6511 -1.3204
C 4.7125 1.0334 2.1174
C 4.0273 -0.2653 1.7215
C -1.6662 0.3404 -0.5819
F -1.7258 1.3918 -2.7005
H 5.0789 3.0282 1.3677
H 0.4760 2.3071 -0.4024
H -4.2639 -0.5163 -0.4515
H 0.1033 -0.6904 0.0306
C -0.1399 0.2296 -0.4998
S 2.2236 -0.1649 1.6784

NC(=O)/C=C/[C@H]1C[C@@H]1Oc1ccccc1, C12H13NO2:

Harmonic vibrations (cm^-1): 27, 38, 44, 85, 91, 138, 142, 157, 218, 234, 301, 340, 378, 404, 420, 495, 512, 524, 564, 595, 622, 640, 703, 729, 765, 811, 834, 840, 850, 899, 903, 919, 935, 978, 997, 1002, 1008, 1016, 1044, 1053, 1085, 1088, 1101, 1111, 1169, 1177, 1188, 1196, 1222, 1253, 1282, 1310, 1329, 1340, 1357, 1390, 1439, 1492, 1495, 1532, 1628, 1638, 1652, 1706, 1760, 3142, 3147, 3151, 3163, 3182, 3184, 3191, 3205, 3212, 3220, 3245, 3613, 3753
Zero-point energy: 596 kJ/mol
Entropy at 298.15 K (vibrations below 60 cm^-1 counted as 60): 501.7 J/(mol K)
Rotational constants (GHz): 2.470, 0.184, 0.178

28
NC(=O)/C=C/[C@H]1C[C@@H]1Oc1ccccc1 C12H13NO2
C -0.1992 -1.3909 -3.2915
C -0.4999 0.5319 2.4008
N -2.0878 0.3011 5.6486
H 0.8889 2.0360 0.5542
H 0.5330 0.5870 2.7310
H -1.8856 0.3366 6.6304
H 0.0061 -2.0112 -5.3241
H -1.1740 -1.8345 -3.1485
H 2.1041 0.4033 -1.5519
C 1.6449 -0.1301 -2.3697
H -3.0354 0.3973 5.3409
C 0.1011 1.4711 0.0779
H -2.4876 0.3654 3.0880
C 0.2270 -0.0115 0.0135
H 2.2470 -0.9820 -5.6043
O 0.1142 0.3939 5.1547
H 1.1094 -0.4863 0.4261
C 0.4686 -1.4842 -4.5015
O -0.3425 -0.6795 -1.0704
H -1.7971 0.4831 0.6511
C -1.0435 0.3780 4.7770
C 1.7271 -0.9064 -4.6606
C 0.3909 -0.7137 -2.2254
C -1.4365 0.4222 3.3456
H -0.3901 1.9512 -0.7546
C 2.3047 -0.2338 -3.5942
H 3.2793 0.2205 -3.7047
C -0.7667 0.5856 0.9614

NC(=O)/C=C\[C@H]1C[C@@H]1Oc1ccccc1, C12H13NO2:

Harmonic vibrations (cm^-1): 18, 28, 39, 75, 83, 153, 168, 196, 228, 278, 315, 356, 362, 418, 422, 503, 522, 523, 570, 602, 623, 702, 709, 725, 764, 793, 817, 823, 834, 873, 902, 905, 921, 977, 996, 1002, 1012, 1016, 1045, 1057, 1083, 1092, 1104, 1118, 1162, 1170, 1190, 1196, 1225, 1275, 1284, 1307, 1322, 1328, 1357, 1411, 1480, 1491, 1498, 1532, 1626, 1638, 1651, 1687, 1754, 3127, 3132, 3151, 3169, 3183, 3190, 3204, 3211, 3219, 3230, 3250, 3612, 3753
Zero-point energy: 597 kJ/mol
Entropy at 298.15 K (vibrations below 60 cm^-1 counted as 60): 496.3 J/(mol K)
Rotational constants (GHz): 0.897, 0.371, 0.289

28
NC(=O)/C=C\[C@H]1C[C@@H]1Oc1ccccc1 C12H13NO2
H -2.6504 -2.0430 1.7294
C 1.4429 -0.5358 -0.5439
C 3.9932 -0.5807 0.5782
H -1.0365 0.5700 1.2054
H 4.6656 0.2402 -1.2938
H -2.8220 -1.1705 -0.6410
C -2.3551 -0.2409 -0.3277
C -1.7843 -1.4162 1.8812
H 0.4565 -0.4935 -0.9796
H -3.2904 0.7355 -1.9129
H -1.5573 -1.1630 2.9049
C -2.6289 0.8472 -1.0629
C 1.6337 -1.0069 0.7505
C -1.4861 -0.3411 0.8462
O 0.6248 -1.4651 1.5562
C -0.6323 -1.5845 0.9715
H 3.0240 -1.3987 2.3227
C 2.5455 -0.0896 -1.2713
H 4.9794 -0.5994 1.0203
H 2.3952 0.2818 -2.2754
N -2.5530 3.1517 -1.6776
O -1.3217 2.4912 0.0924
H -0.6879 -2.3183 0.1748
H -3.2825 2.9525 -2.3331
C 3.8187 -0.1092 -0.7217
C 2.9084 -1.0290 1.3141
C -2.1012 2.2088 -0.8008
H -2.2981 4.1067 -1.5062